Heats of reaction, calculated (isolated molecules, 298.15 K, ±3 kJ/mol)

reaction                                                                       type                                ΔH (kJ/mol)
ONc1ccnnc1 + ClCl (chlorine) -> ONc1cnncc1Cl + Cl (hydrogen chloride)          chlorination of the aromatic ring   -119
C[SiH2]CS + ClCl (chlorine) -> SC[SiH2]CCl + Cl (hydrogen chloride)            chlorination of a saturated carbon  -103
CCC(O)(CS(C)=O)OC + C (methane) -> CCC(C)(O)OC + CS(C)=O (dimethyl sulfoxide)  exchange of groups with methane     25
NC(C(=O)O)C(F)(F)F + C (methane) -> CC(N)C(F)(F)F + O=CO (formic acid)         exchange of groups with methane     11